A distorted molecule: computed positions (Å) and forces (eV/Å, ±0.009); atoms in the order of the SMILES, hydrogens last

CS(=O)(=O)c1ccc(-c2ccc(Cl)cc2)s1:

Energy above the relaxed shape: 1.834 eV

C1: at (-2.414, 3.287, 1.877); force (-0.024, 0.010, 0.073)
S2: at (-2.321, 1.693, 2.633); force (0.261, 0.017, -0.015)
O3: at (-1.398, 1.784, 3.723); force (-0.030, 0.028, 0.001)
O4: at (-3.657, 1.219, 2.827); force (0.019, -0.026, -0.051)
C5: at (-1.593, 0.696, 1.399); force (0.592, 0.097, 0.119)
C6: at (-2.261, -0.096, 0.503); force (1.002, -0.889, -1.167)
C7: at (-1.374, -0.762, -0.374); force (3.034, 1.344, 1.181)
C8: at (0.211, -0.404, -0.084); force (-12.315, 0.289, 0.743)
C9: at (1.128, -0.971, -0.835); force (5.382, -1.576, -1.953)
C10: at (2.366, -1.075, -0.192); force (1.220, -0.489, -0.512)
C11: at (3.481, -1.551, -0.866); force (0.055, -0.026, 0.178)
C12: at (3.358, -1.937, -2.194); force (0.105, -0.012, -0.012)
Cl13: at (4.744, -2.530, -3.041); force (-0.031, 0.011, 0.012)
C14: at (2.140, -1.849, -2.854); force (-0.123, -0.026, 0.083)
C15: at (1.033, -1.362, -2.174); force (-0.253, -0.081, -0.188)
S16: at (0.106, 0.635, 1.184); force (0.900, 1.355, 1.639)
H17: at (-3.034, 3.223, 0.989); force (-0.016, 0.000, -0.021)
H18: at (-2.870, 3.943, 2.618); force (0.001, 0.001, -0.017)
H19: at (-1.409, 3.622, 1.639); force (-0.001, -0.006, -0.002)
H20: at (-3.335, -0.200, 0.509); force (0.018, -0.047, -0.048)
H21: at (-1.690, -1.464, -1.131); force (0.219, -0.056, -0.038)
H22: at (2.457, -0.796, 0.849); force (-0.011, 0.020, -0.019)
H23: at (4.435, -1.632, -0.368); force (0.027, -0.014, -0.016)
H24: at (2.065, -2.147, -3.890); force (-0.016, 0.015, 0.031)
H25: at (0.092, -1.267, -2.695); force (-0.016, 0.063, -0.001)